## Geometry, computed (gas phase, Å, at the energy minimum)

### O=C(O)[C@]12CC[C@H]3OCCC[C@@]31[C@H](O)CS2, C11H16O4S

32
O=C(O)[C@]12CC[C@H]3OCCC[C@@]31[C@H](O)CS2
O 2.427 -1.067 1.611
C 1.382 -1.618 1.387
O 0.760 -2.333 2.329
C 0.666 -1.458 0.042
C 1.706 -1.306 -1.115
C 1.654 0.163 -1.597
C 0.944 0.862 -0.458
O 0.357 2.113 -0.769
C -0.048 2.725 0.461
C -1.082 1.895 1.216
C -0.680 0.415 1.347
C -0.120 -0.119 0.026
C -1.200 -0.383 -1.048
O -2.134 0.652 -1.245
C -1.923 -1.647 -0.630
S -0.575 -2.792 -0.230
H -0.030 -2.731 1.926
H 1.475 -2.003 -1.916
H 2.695 -1.541 -0.730
H 1.087 0.268 -2.522
H 2.646 0.573 -1.770
H 1.663 1.005 0.359
H 0.844 2.875 1.077
H -0.452 3.700 0.196
H -2.044 1.968 0.715
H -1.200 2.325 2.212
H 0.101 0.331 2.106
H -1.531 -0.168 1.702
H -0.691 -0.604 -1.991
H -1.618 1.434 -1.473
H -2.510 -2.064 -1.444
H -2.567 -1.471 0.228

Rotational constants (GHz): 0.697, 0.500, 0.429

### O=C(O)[C@]12CCC[C@H]1[C@H](F)NC2, C8H12FNO2

24
O=C(O)[C@]12CCC[C@H]1[C@H](F)NC2
O 1.524 -0.109 2.229
C 1.603 0.321 1.107
O 2.684 1.008 0.675
C 0.532 0.242 0.054
C -0.350 1.509 0.173
C -1.476 1.089 1.111
C -1.816 -0.310 0.603
C -0.450 -0.942 0.289
C -0.412 -1.705 -1.022
F 0.539 -2.747 -0.910
N -0.008 -0.739 -1.975
C 1.080 0.024 -1.363
H 3.293 1.048 1.423
H 0.213 2.379 0.509
H -0.756 1.726 -0.817
H -2.324 1.772 1.088
H -1.107 1.036 2.136
H -2.390 -0.902 1.312
H -2.398 -0.226 -0.318
H -0.112 -1.578 1.103
H -1.343 -2.194 -1.302
H 0.211 -1.132 -2.879
H 1.243 0.962 -1.890
H 2.020 -0.532 -1.336

Rotational constants (GHz): 1.224, 0.923, 0.742